## Proton affinities, calculated (isolated molecules, 298.15 K, machine-learned potential, ±0.02 eV)

### NC=CF

| ion formed | atom | proton affinity (eV) |
| --- | --- | --- |
| [NH3+]C=CF | N | 8.789 |

### NC=Cc1cccs1

| ion formed | atom | proton affinity (eV) |
| --- | --- | --- |
| [NH3+]C=Cc1cccs1 | N | 9.125 |

### C#CC=CN(C)CC#C

| ion formed | atom | proton affinity (eV) |
| --- | --- | --- |
| C#CC=C[NH+](C)CC#C | N | 9.284 |